# Enthalpies of isomers, computed (isolated molecules, 298.15 K, ±1.3 kJ/mol)

## C3H6BNO4

isomer: relative enthalpy (kJ/mol)
C/C(=C/B(O)O)[N+](=O)[O-]: 0.0
C/C(=C\B(O)O)[N+](=O)[O-]: 1.6

## C16H25N3O3

C#C[C@@H]1C[C@@]2(N)C[C@H](C(N)=O)C[C@H](OCCCC)[C@@]12C(N)=O: 0.0
C#C[C@@H]1C[C@@]2(N)C[C@@H](C(N)=O)C[C@H](OCCCC)[C@@]12C(N)=O: 4.6
C#C[C@@H]1C[C@@]2(N)C[C@H](C(N)=O)C[C@@H](OCCCC)[C@@]12C(N)=O: 4.9
C#C[C@@H]1C[C@@]2(N)C[C@@H](C(N)=O)C[C@@H](OCCCC)[C@]12C(N)=O: 52.4

## C11H14ClF3N2O2S2

N#C[C@@H]1C[C@@](Cl)(S(=O)(=O)N[C@@H]2CC[C@H](C(F)(F)F)C2)CS1: 0.0
N#C[C@@H]1C[C@@](Cl)(S(=O)(=O)N[C@H]2CC[C@@H](C(F)(F)F)C2)CS1: 0.7
N#C[C@@H]1C[C@@](Cl)(S(=O)(=O)N[C@@H]2CC[C@@H](C(F)(F)F)C2)CS1: 3.2
N#C[C@@H]1C[C@@](Cl)(S(=O)(=O)N[C@H]2CC[C@H](C(F)(F)F)C2)CS1: 3.6

## C12H20N6O3Si

C[Si](C)(C)c1noc2c1[C@@H](C[C@@H](O)Nc1nnno1)CCN2: 0.0
C[Si](C)(C)c1noc2c1[C@@H](C[C@H](O)Nc1nnno1)CCN2: 4.2